## Acidities (computed, isolated molecules, 298.15 K, ±0.5 kcal/mol)

### OCCc1nnns1

| ion formed | atom | deprotonation enthalpy (kcal/mol) |
| --- | --- | --- |
| [O-]CCc1nnns1 | O | 347.8 |

### C#Cc1cc(OC(C)=O)cc(SC)c1

| ion formed | atom | deprotonation enthalpy (kcal/mol) |
| --- | --- | --- |
| C#Cc1cc(OC([CH2-])=O)cc(SC)c1 | C | 356.6 |
| [C-]#Cc1cc(OC(C)=O)cc(SC)c1 | C | 366.0 |

### COC(CO)OP(=O)(O)O

| ion formed | atom | deprotonation enthalpy (kcal/mol) |
| --- | --- | --- |
| COC(CO)OP(=O)([O-])O | O | 320.2 |

### CN(C=O)C[N+](=O)[O-]

| ion formed | atom | deprotonation enthalpy (kcal/mol) |
| --- | --- | --- |
| CN(C=O)[CH-][N+](=O)[O-] | C | 344.8 |

### CSc1cccc(C=CCS(C)(=O)=O)c1

| ion formed | atom | deprotonation enthalpy (kcal/mol) |
| --- | --- | --- |
| CSc1cccc(C=C[CH-]S(C)(=O)=O)c1 | C | 343.5 |
| [CH2-]S(=O)(=O)CC=Cc1cccc(SC)c1 | C | 358.9 |

### COCC(CC=O)S(C)=O

| ion formed | atom | deprotonation enthalpy (kcal/mol) |
| --- | --- | --- |
| COCC([CH-]C=O)S(C)=O | C | 346.8 |
| COC[C-](CC=O)S(C)=O | C | 362.0 |
| [CH2-]S(=O)C(CC=O)COC | C | 366.1 |